## Computed reaction enthalpies from bond strengths (gas phase, 298.15 K, bond dissociation enthalpies in kJ/mol, ±2 kJ/mol)

N#CCNC(=O)NCO + hydrogen chloride, Cl -> N#CC(Cl)NC(=O)NCO + hydrogen, [H][H]
Broken: C-H in N#CCNC(=O)NCO 355, Cl-H in hydrogen chloride, Cl 431
Formed: C-Cl in N#CC(Cl)NC(=O)NCO 274, H-H in hydrogen, [H][H] 435
ΔH = 786 - 709 = 77 kJ/mol